Bond dissociation enthalpy by substituent, calculated (isolated molecules, 298.15 K, ±2 kJ/mol)

substituent: molecule; product; bond dissociation enthalpy (kJ/mol)
- dimethylamino: CN(C)c1cc2ccc(Cl)cc2o1; CN(C)c1cc2ccc(Cl)[c]c2o1 + [H]; 487.5
- amino: Nc1cc2ccc(Cl)cc2o1; Nc1cc2ccc(Cl)[c]c2o1 + [H]; 487.9
- tert-butyl: CC(C)(C)c1cc2ccc(Cl)cc2o1; CC(C)(C)c1cc2ccc(Cl)[c]c2o1 + [H]; 487.9
- isopropyl: CC(C)c1cc2ccc(Cl)cc2o1; CC(C)c1cc2ccc(Cl)[c]c2o1 + [H]; 488.1
- acetamido: CC(=O)Nc1cc2ccc(Cl)cc2o1; CC(=O)Nc1cc2ccc(Cl)[c]c2o1 + [H]; 488.1
- ethyl: CCc1cc2ccc(Cl)cc2o1; CCc1cc2ccc(Cl)[c]c2o1 + [H]; 488.2
- cyclopropyl: Clc1ccc2cc(C3CC3)oc2c1; Clc1[c]c2oc(C3CC3)cc2cc1 + [H]; 488.2
- aminomethyl: NCc1cc2ccc(Cl)cc2o1; NCc1cc2ccc(Cl)[c]c2o1 + [H]; 488.3
- hydroxy: Oc1cc2ccc(Cl)cc2o1; Oc1cc2ccc(Cl)[c]c2o1 + [H]; 488.5
- phenyl: Clc1ccc2cc(-c3ccccc3)oc2c1; Clc1[c]c2oc(-c3ccccc3)cc2cc1 + [H]; 488.5
- methylthio: CSc1cc2ccc(Cl)cc2o1; CSc1cc2ccc(Cl)[c]c2o1 + [H]; 488.8
- methoxy: COc1cc2ccc(Cl)cc2o1; COc1cc2ccc(Cl)[c]c2o1 + [H]; 488.9
- carbamoyl: NC(=O)c1cc2ccc(Cl)cc2o1; NC(=O)c1cc2ccc(Cl)[c]c2o1 + [H]; 489.1
- mercapto: Sc1cc2ccc(Cl)cc2o1; Sc1cc2ccc(Cl)[c]c2o1 + [H]; 489.4
- fluoro: Fc1cc2ccc(Cl)cc2o1; Fc1cc2ccc(Cl)[c]c2o1 + [H]; 490.1
- chloro: Clc1ccc2cc(Cl)oc2c1; Clc1[c]c2oc(Cl)cc2cc1 + [H]; 490.1
- bromo: Clc1ccc2cc(Br)oc2c1; Clc1[c]c2oc(Br)cc2cc1 + [H]; 490.1
- methylsulfonyl: CS(=O)(=O)c1cc2ccc(Cl)cc2o1; CS(=O)(=O)c1cc2ccc(Cl)[c]c2o1 + [H]; 490.8
- trifluoromethyl: FC(F)(F)c1cc2ccc(Cl)cc2o1; FC(F)(F)c1cc2ccc(Cl)[c]c2o1 + [H]; 490.9
- cyano: N#Cc1cc2ccc(Cl)cc2o1; N#Cc1cc2ccc(Cl)[c]c2o1 + [H]; 491.3